Reaction enthalpies from bond strengths, computed (gas phase, 298.15 K, bond dissociation enthalpies in kJ/mol, from a machine-learned potential, ±3 kJ/mol):

CS(=O)(=O)c1c[nH]c([N+](=O)[O-])n1 + water (O) → CS(=O)(=O)O + O=[N+]([O-])c1ncc[nH]1
Broken: S-C in CS(=O)(=O)c1c[nH]c([N+](=O)[O-])n1 357, O-H in water (O) 496
Formed: S-O in CS(=O)(=O)O 378, C-H in O=[N+]([O-])c1ncc[nH]1 496
ΔH = 853 - 874 = -21 kJ/mol

CS(=O)(=O)c1nc(-c2ccccc2)c[nH]1 + hydrogen peroxide (OO) → CS(=O)(=O)O + Oc1nc(-c2ccccc2)c[nH]1
Broken: S-C in CS(=O)(=O)c1nc(-c2ccccc2)c[nH]1 356, O-O in hydrogen peroxide (OO) 210
Formed: S-O in CS(=O)(=O)O 378, C-O in Oc1nc(-c2ccccc2)c[nH]1 500
ΔH = 566 - 878 = -312 kJ/mol